## Calculated bond lengths and angles (gas phase, atoms numbered as in the SMILES, hydrogens last)

### CO[C@@H]1CCCC[C@@H]1Cc1ccccc1

bond: length (Å)
C1-O2: 1.408
O2-C3: 1.424
C3-C4: 1.526
C4-C5: 1.524
C5-C6: 1.525
C6-C7: 1.525
C7-C8: 1.527
C8-C9: 1.533
C9-C10: 1.503
C10:C11: 1.396
C11:C12: 1.390
C12:C13: 1.391
C13:C14: 1.390
C14:C15: 1.392
C8-C3: 1.526
C15:C10: 1.395
C1-H16: 1.093
C1-H17: 1.095
C1-H18: 1.087
C3-H19: 1.097
C4-H20: 1.091
C4-H21: 1.094
C5-H22: 1.092
C5-H23: 1.091
C6-H24: 1.091
C6-H25: 1.095
C7-H26: 1.092
C7-H27: 1.093
C8-H28: 1.097
C9-H29: 1.090
C9-H30: 1.093
C11-H31: 1.083
C12-H32: 1.081
C13-H33: 1.081
C14-H34: 1.081
C15-H35: 1.083

angle: value (degrees)
C1-O2-C3: 113.2
O2-C3-C4: 111.9
O2-C3-C8: 107.1
C4-C3-C8: 110.8
C3-C4-C5: 111.5
C4-C5-C6: 110.7
C5-C6-C7: 111.0
C6-C7-C8: 111.7
C7-C8-C9: 111.0
C7-C8-C3: 110.8
C9-C8-C3: 112.2
C8-C9-C10: 112.9
C9-C10-C11: 120.5
C9-C10-C15: 121.0

### O=CC(=O)/C=C\[C@@H](O)c1ccc(F)cc1

bond: length (Å)
O1=C2: 1.204
C2-C3: 1.527
C3=O4: 1.219
C3-C5: 1.465
C5=C6: 1.341
C6-C7: 1.499
C7-O8: 1.424
C7-C9: 1.516
C9:C10: 1.393
C10:C11: 1.391
C11:C12: 1.382
C12-F13: 1.343
C12:C14: 1.384
C14:C15: 1.389
C15:C9: 1.395
C2-H16: 1.102
C5-H17: 1.081
C6-H18: 1.085
C7-H19: 1.089
O8-H20: 0.960
C10-H21: 1.081
C11-H22: 1.080
C14-H23: 1.080
C15-H24: 1.081

angle: value (degrees)
O1-C2-C3: 123.5
C2-C3-O4: 116.7
C2-C3-C5: 116.8
O4-C3-C5: 126.5
C3-C5-C6: 124.8
C5-C6-C7: 128.0
C6-C7-O8: 104.8
C6-C7-C9: 109.7
O8-C7-C9: 111.9
C7-C9-C10: 120.6
C7-C9-C15: 120.0
C10-C9-C15: 119.4
C9-C10-C11: 120.6
C10-C11-C12: 118.5

### C=C[C@@H](COC(F)(F)F)C(=O)O

bond: length (Å)
C1=C2: 1.330
C2-C3: 1.504
C3-C4: 1.515
C4-O5: 1.437
O5-C6: 1.339
C6-F7: 1.339
C6-F8: 1.336
C6-F9: 1.320
C3-C10: 1.515
C10=O11: 1.202
C10-O12: 1.342
C1-H13: 1.080
C1-H14: 1.082
C2-H15: 1.084
C3-H16: 1.088
C4-H17: 1.088
C4-H18: 1.089
O12-H19: 0.966

angle: value (degrees)
C1-C2-C3: 123.5
C2-C3-C4: 109.9
C2-C3-C10: 108.7
C4-C3-C10: 109.0
C3-C4-O5: 106.5
C4-O5-C6: 115.1
O5-C6-F7: 112.3
O5-C6-F8: 112.7
O5-C6-F9: 108.4
F7-C6-F8: 106.5
F7-C6-F9: 108.4
F8-C6-F9: 108.4
C3-C10-O11: 124.2
C3-C10-O12: 112.2

### N#Cc1ccc(F)cn1

bond: length (Å)
N1#C2: 1.157
C2-C3: 1.442
C3:C4: 1.393
C4:C5: 1.387
C5:C6: 1.380
C6-F7: 1.334
C6:C8: 1.388
C8:N9: 1.329
N9:C3: 1.338
C4-H10: 1.079
C5-H11: 1.079
C8-H12: 1.081

angle: value (degrees)
N1-C2-C3: 177.6
C2-C3-C4: 119.3
C2-C3-N9: 116.6
C4-C3-N9: 124.1
C3-C4-C5: 118.4
C4-C5-C6: 117.1
C5-C6-F7: 119.9
C5-C6-C8: 121.1
F7-C6-C8: 119.0
C6-C8-N9: 122.0
C8-N9-C3: 117.4

### N[C@@H]1CCCc2nnc(/C=N/[C@@H]3C[C@H]4SCC[C@@H]4O3)nc21

bond: length (Å)
N1-C2: 1.454
C2-C3: 1.522
C3-C4: 1.523
C4-C5: 1.525
C5-C6: 1.501
C6:N7: 1.327
N7:N8: 1.332
N8:C9: 1.331
C9-C10: 1.478
C10=N11: 1.268
N11-C12: 1.441
C12-C13: 1.555
C13-C14: 1.513
C14-S15: 1.798
S15-C16: 1.859
C16-C17: 1.544
C17-C18: 1.507
C18-O19: 1.416
C9:N20: 1.340
N20:C21: 1.318
C21-C2: 1.509
C21:C6: 1.409
O19-C12: 1.439
C18-C14: 1.508
N1-H22: 1.013
N1-H23: 1.011
C2-H24: 1.102
C3-H25: 1.091
C3-H26: 1.092
C4-H27: 1.089
C4-H28: 1.093
C5-H29: 1.093
C5-H30: 1.089
C10-H31: 1.087
C12-H32: 1.090
C13-H33: 1.090
C13-H34: 1.085
C14-H35: 1.093
C16-H36: 1.087
C16-H37: 1.086
C17-H38: 1.090
C17-H39: 1.088
C18-H40: 1.098

angle: value (degrees)
N1-C2-C3: 111.2
N1-C2-C21: 108.9
C3-C2-C21: 111.0
C2-C3-C4: 110.5
C3-C4-C5: 110.1
C4-C5-C6: 111.9
C5-C6-N7: 117.3
C5-C6-C21: 122.1
N7-C6-C21: 120.6
C6-N7-N8: 119.1
N7-N8-C9: 118.4
N8-C9-C10: 114.3
N8-C9-N20: 125.9
C10-C9-N20: 119.8

### N[C@@H]1CCCc2nnc(/C=N\[C@@H]3C[C@@H]4SCC[C@@H]4O3)nc21

bond: length (Å)
N1-C2: 1.452
C2-C3: 1.521
C3-C4: 1.523
C4-C5: 1.524
C5-C6: 1.500
C6:N7: 1.329
N7:N8: 1.330
N8:C9: 1.332
C9-C10: 1.486
C10=N11: 1.270
N11-C12: 1.433
C12-C13: 1.528
C13-C14: 1.535
C14-S15: 1.821
S15-C16: 1.813
C16-C17: 1.521
C17-C18: 1.515
C18-O19: 1.419
C9:N20: 1.343
N20:C21: 1.321
C21-C2: 1.519
C21:C6: 1.408
O19-C12: 1.419
C18-C14: 1.553
N1-H22: 1.012
N1-H23: 1.013
C2-H24: 1.095
C3-H25: 1.095
C3-H26: 1.088
C4-H27: 1.089
C4-H28: 1.093
C5-H29: 1.089
C5-H30: 1.093
C10-H31: 1.087
C12-H32: 1.095
C13-H33: 1.089
C13-H34: 1.086
C14-H35: 1.087
C16-H36: 1.087
C16-H37: 1.089
C17-H38: 1.090
C17-H39: 1.090
C18-H40: 1.095

angle: value (degrees)
N1-C2-C3: 110.6
N1-C2-C21: 113.9
C3-C2-C21: 111.0
C2-C3-C4: 111.0
C3-C4-C5: 110.4
C4-C5-C6: 111.7
C5-C6-N7: 117.2
C5-C6-C21: 122.1
N7-C6-C21: 120.7
C6-N7-N8: 119.4
N7-N8-C9: 118.3
N8-C9-C10: 120.1
N8-C9-N20: 125.5
C10-C9-N20: 114.4